# Electron affinities of radicals, calculated (gas phase, 298.15 K, machine-learned potential, ±0.02 eV)

radical	anion	electron affinity (eV)
[C]#CCOC(=O)C(N)C(C)=O	[C-]#CCOC(=O)C(N)C(C)=O	3.700
C#CCOC(=O)[C](N)C(C)=O	C#CCOC(=O)[C-](N)C(C)=O	1.909
C#CCOC(=O)C([NH])C(C)=O	C#CCOC(=O)C([NH-])C(C)=O	1.752
C#CCOC(=O)C(N)C([CH2])=O	C#CCOC(=O)C(N)C([CH2-])=O	2.413
[O]C(c1ccccc1)c1nnno1	[O-]C(c1ccccc1)c1nnno1	3.246
[C]#CC1CCN(c2ccccc2)C1	[C-]#CC1CCN(c2ccccc2)C1	3.214
C[C](C=O)Oc1ccccc1	C[C-](C=O)Oc1ccccc1	1.751
CN(C)C[N]S(=O)(=O)c1cccc(C(N)=O)c1	CN(C)C[N-]S(=O)(=O)c1cccc(C(N)=O)c1	3.547
CN(C)CNS(=O)(=O)c1cccc(C([NH])=O)c1	CN(C)CNS(=O)(=O)c1cccc(C([NH-])=O)c1	3.465